**Enthalpies of isomers, calculated (isolated molecules, 298.15 K)**

C18H26N2O2 (±0.3 kcal/mol)

| isomer | ΔH relative to the lowest isomer listed (kcal/mol) |
| --- | --- |
| C(=C\[C@@]1(CC2CC2)CCNCN1)/C[C@H]1CCc2cocc2O1 | 0.0 |
| C(=C\[C@@]1(CC2CC2)CCNCN1)/C[C@@H]1CCc2cocc2O1 | 0.8 |
| C(=C/[C@@]1(CC2CC2)CCNCN1)/C[C@@H]1CCc2cocc2O1 | 3.0 |
| C(=C/[C@@]1(CC2CC2)CCNCN1)/C[C@H]1CCc2cocc2O1 | 3.3 |

C6H8N4O4S (±0.7 kcal/mol)

| isomer | ΔH relative to the lowest isomer listed (kcal/mol) |
| --- | --- |
| O=C(O[C@@H]1CO[C@H](NO)C1)c1nnsn1 | 0.0 |
| COc1cc(/C=N/O)nnc1S(N)(=O)=O | 14.8 |
| NNc1ccc(S(N)(=O)=O)cc1[N+](=O)[O-] | 21.6 |
| C[C@@H](C(=O)O)N(C)c1snnc1[N+](=O)[O-] | 24.9 |

C10H11ClO (±0.5 kcal/mol)

| isomer | ΔH relative to the lowest isomer listed (kcal/mol) |
| --- | --- |
| COc1ccc(/C=C/CCl)cc1 | 0.0 |
| C/C=C/OCc1ccc(Cl)cc1 | 1.7 |